Bond dissociation enthalpy by substituent (calculated, isolated molecules, 298.15 K, machine-learned potential, ±0.5 kcal/mol)

substituent,molecule,product,bond dissociation enthalpy (kcal/mol)
methylthio,CSC(C)(C)CS(C)(=O)=O,CSC(C)(C)[CH]S(C)(=O)=O + [H],97.8
isopropyl,CC(C)C(C)(C)CS(C)(=O)=O,CC(C)C(C)(C)[CH]S(C)(=O)=O + [H],99.1
methyl,CC(C)(C)CS(C)(=O)=O,CC(C)(C)[CH]S(C)(=O)=O + [H],99.6
chloro,CC(C)(Cl)CS(C)(=O)=O,CC(C)(Cl)[CH]S(C)(=O)=O + [H],100.3
ethynyl,C#CC(C)(C)CS(C)(=O)=O,C#CC(C)(C)[CH]S(C)(=O)=O + [H],100.8

substituent,molecule,product,bond dissociation enthalpy (kcal/mol)
dimethylamino,COC(=O)CC(C)CN(C)C,COC(=O)CC(C)[CH]N(C)C + [H],93.3
methylthio,COC(=O)CC(C)CSC,COC(=O)CC(C)[CH]SC + [H],93.4
methoxycarbonyl,COC(=O)CC(C)CC(=O)OC,COC(=O)[CH]C(C)CC(=O)OC + [H],95.4
chloro,COC(=O)CC(C)CCl,COC(=O)CC(C)[CH]Cl + [H],98.4
methyl,CCC(C)CC(=O)OC,C[CH]C(C)CC(=O)OC + [H],98.8